Bond dissociation enthalpies of C=CC(N)C(=O)OCN(C)C (computed, isolated molecules, 298.15 K, some bonds left out, ±0.5 kcal/mol)

bond,radicals formed,bond dissociation enthalpy (kcal/mol)
C-C,vinyl radical ([CH]=C) + CN(C)COC(=O)[CH]N,80.4
C-N,C=C[CH]C(=O)OCN(C)C + amino radical ([NH2]),68.7
C-C,C=C[CH]N + CN(C)CO[C]=O,68.0
C-O,C=CC(N)[C]=O + CN(C)C[O],98.3
C-N,[CH2]OC(=O)C(N)C=C + C[N]C,83.7
C-N,C=CC(N)C(=O)OC[N]C + methyl radical ([CH3]),80.7
C-H,[CH]=CC(N)C(=O)OCN(C)C + hydrogen atom ([H]),110.3
C-H,C=[C]C(N)C(=O)OCN(C)C + hydrogen atom ([H]),109.1
C-H,C=C[C](N)C(=O)OCN(C)C + hydrogen atom ([H]),68.8
N-H,C=CC([NH])C(=O)OCN(C)C + hydrogen atom ([H]),102.0
C-H,C=CC(N)C(=O)O[CH]N(C)C + hydrogen atom ([H]),96.1
C-H,[CH2]N(C)COC(=O)C(N)C=C + hydrogen atom ([H]),93.2